## Bond lengths and angles, computed (gas phase, atoms numbered as in the SMILES, hydrogens last)

### [N-]=[N+]=N/C=C\CS

bond,length (Å)
N1=N2,1.133
N2=N3,1.236
N3-C4,1.415
C4=C5,1.335
C5-C6,1.488
C6-S7,1.822

angle,value (degrees)
N1-N2-N3,173.4
N2-N3-C4,115.2
N3-C4-C5,121.0
C4-C5-C6,124.3
C5-C6-S7,112.0

### C#CN1CCN(Cl)CC1

bond,length (Å)
C1#C2,1.207
C2-N3,1.351
N3-C4,1.463
C4-C5,1.516
C5-N6,1.464
N6-Cl7,1.743
N6-C8,1.464
C8-C9,1.516
C9-N3,1.463

angle,value (degrees)
C1-C2-N3,179.1
C2-N3-C4,114.6
C2-N3-C9,114.6
C4-N3-C9,112.1
N3-C4-C5,109.4
C4-C5-N6,108.1
C5-N6-Cl7,108.1
C5-N6-C8,109.8
Cl7-N6-C8,108.1
N6-C8-C9,108.1
C8-C9-N3,109.3

### CCc1ccc2c(C)c[nH]c2c1

bond,length (Å)
C1-C2,1.528
C2-C3,1.505
C3:C4,1.411
C4:C5,1.382
C5:C6,1.401
C6:C7,1.437
C7-C8,1.491
C7:C9,1.366
C9:N10,1.382
N10:C11,1.372
C11:C12,1.395
C12:C3,1.386
C11:C6,1.410

angle,value (degrees)
C1-C2-C3,112.0
C2-C3-C4,119.6
C2-C3-C12,120.5
C4-C3-C12,119.8
C3-C4-C5,121.9
C4-C5-C6,118.9
C5-C6-C7,133.7
C5-C6-C11,118.8
C7-C6-C11,107.5
C6-C7-C8,126.5
C6-C7-C9,106.2
C8-C7-C9,127.4
C7-C9-N10,110.0
C9-N10-C11,109.0

### O=C[C@@H]1C[C@@H]2CCC[C@]2(Cl)NCO1

bond,length (Å)
O1=C2,1.205
C2-C3,1.516
C3-C4,1.524
C4-C5,1.527
C5-C6,1.548
C6-C7,1.531
C7-C8,1.523
C8-C9,1.522
C9-Cl10,1.887
C9-N11,1.405
N11-C12,1.441
C12-O13,1.408
O13-C3,1.412
C9-C5,1.551

angle,value (degrees)
O1-C2-C3,123.4
C2-C3-C4,111.2
C2-C3-O13,105.2
C4-C3-O13,115.1
C3-C4-C5,115.0
C4-C5-C6,111.1
C4-C5-C9,114.1
C6-C5-C9,104.4
C5-C6-C7,106.7
C6-C7-C8,102.6
C7-C8-C9,103.6
C8-C9-Cl10,105.5
C8-C9-N11,113.1
C8-C9-C5,105.8

### O=C[C@@H]1C[C@H]2CCC[C@@]2(Cl)NCO1

bond,length (Å)
O1=C2,1.204
C2-C3,1.518
C3-C4,1.537
C4-C5,1.526
C5-C6,1.549
C6-C7,1.535
C7-C8,1.523
C8-C9,1.522
C9-Cl10,1.863
C9-N11,1.416
N11-C12,1.447
C12-O13,1.401
O13-C3,1.417
C9-C5,1.549

angle,value (degrees)
O1-C2-C3,124.0
C2-C3-C4,112.8
C2-C3-O13,104.4
C4-C3-O13,113.6
C3-C4-C5,112.8
C4-C5-C6,111.3
C4-C5-C9,110.8
C6-C5-C9,104.9
C5-C6-C7,106.9
C6-C7-C8,103.4
C7-C8-C9,103.7
C8-C9-Cl10,106.4
C8-C9-N11,112.4
C8-C9-C5,105.0

### COCc1ccc(CN)cc1

bond,length (Å)
C1-O2,1.412
O2-C3,1.412
C3-C4,1.508
C4:C5,1.391
C5:C6,1.392
C6:C7,1.392
C7-C8,1.507
C8-N9,1.465
C7:C10,1.397
C10:C11,1.388
C11:C4,1.395

angle,value (degrees)
C1-O2-C3,112.0
O2-C3-C4,113.2
C3-C4-C5,121.2
C3-C4-C11,120.0
C5-C4-C11,118.8
C4-C5-C6,120.7
C5-C6-C7,120.8
C6-C7-C8,120.9
C6-C7-C10,118.4
C8-C7-C10,120.7
C7-C8-N9,114.8
C7-C10-C11,121.0
C10-C11-C4,120.4